Molecules relaxed and distorted, calculated positions (Å). Atoms in the order of the SMILES, hydrogens last

# O=C[C@@H]1C=C1CC(=O)O

Relaxed:
O1: at (1.678, 1.661, -2.302)
C2: at (0.693, 1.143, -1.832)
C3: at (0.584, -0.307, -1.542)
C4: at (-0.789, -0.955, -1.587)
C5: at (-0.307, -0.761, -0.408)
C6: at (-0.356, -0.883, 1.059)
C7: at (-0.169, 0.450, 1.741)
O8: at (-0.121, 1.516, 1.193)
O9: at (-0.071, 0.295, 3.075)
H10: at (-0.211, 1.732, -1.591)
H11: at (1.467, -0.882, -1.803)
H12: at (-1.547, -1.329, -2.246)
H13: at (0.426, -1.557, 1.411)
H14: at (-1.308, -1.302, 1.386)
H15: at (0.034, 1.180, 3.446)

273 meV higher:
O1: at (1.665, 1.683, -2.299)
C2: at (0.698, 1.117, -1.822)
C3: at (0.576, -0.284, -1.528)
C4: at (-0.739, -0.909, -1.587)
C5: at (-0.320, -0.810, -0.413)
C6: at (-0.347, -0.891, 1.051)
C7: at (-0.147, 0.445, 1.743)
O8: at (-0.146, 1.519, 1.200)
O9: at (-0.084, 0.290, 3.055)
H10: at (-0.213, 1.748, -1.577)
H11: at (1.459, -0.899, -1.788)
H12: at (-1.523, -1.338, -2.233)
H13: at (0.393, -1.568, 1.426)
H14: at (-1.329, -1.289, 1.389)
H15: at (0.024, 1.139, 3.468)

# O=C1NC(=O)[C@@H](c2ccc(F)cc2)[C@@H]1O

Relaxed:
O1: at (-2.003, -0.217, 3.618)
C2: at (-1.770, -0.195, 2.437)
N3: at (-2.683, -0.081, 1.411)
C4: at (-2.139, -0.289, 0.147)
O5: at (-2.761, -0.211, -0.878)
C6: at (-0.678, -0.674, 0.342)
C7: at (0.303, -0.127, -0.659)
C8: at (1.572, -0.704, -0.717)
C9: at (2.549, -0.198, -1.562)
C10: at (2.234, 0.894, -2.352)
F11: at (3.173, 1.391, -3.174)
C12: at (0.987, 1.486, -2.326)
C13: at (0.019, 0.968, -1.472)
C14: at (-0.394, -0.284, 1.795)
O15: at (0.424, -1.221, 2.437)
H16: at (-3.670, 0.061, 1.558)
H17: at (-0.662, -1.769, 0.308)
H18: at (1.800, -1.551, -0.084)
H19: at (3.535, -0.634, -1.617)
H20: at (0.781, 2.331, -2.965)
H21: at (-0.965, 1.413, -1.461)
H22: at (0.045, 0.720, 1.825)
H23: at (0.300, -1.107, 3.387)

460 meV higher:
O1: at (-1.967, -0.223, 3.607)
C2: at (-1.762, -0.198, 2.441)
N3: at (-2.713, -0.091, 1.403)
C4: at (-2.143, -0.314, 0.119)
O5: at (-2.759, -0.197, -0.884)
C6: at (-0.673, -0.691, 0.335)
C7: at (0.301, -0.157, -0.648)
C8: at (1.575, -0.711, -0.753)
C9: at (2.576, -0.215, -1.543)
C10: at (2.264, 0.885, -2.326)
F11: at (3.184, 1.401, -3.148)
C12: at (0.971, 1.508, -2.357)
C13: at (-0.021, 0.975, -1.497)
C14: at (-0.427, -0.288, 1.769)
O15: at (0.451, -1.222, 2.423)
H16: at (-3.668, 0.088, 1.560)
H17: at (-0.675, -1.772, 0.300)
H18: at (1.786, -1.519, -0.081)
H19: at (3.547, -0.615, -1.627)
H20: at (0.782, 2.337, -2.945)
H21: at (-0.945, 1.427, -1.429)
H22: at (0.049, 0.697, 1.840)
H23: at (0.318, -1.113, 3.381)